**Calculated geometry (gas phase, Å, at the energy minimum)**

25
C7H11N5OS
C -2.858 -1.803 -1.688
H -4.142 0.140 -1.338
H 5.161 0.144 -1.807
H 1.236 2.132 2.042
H 1.556 1.494 0.432
H 0.247 2.672 0.671
C 1.625 -0.703 -0.534
N -0.459 -1.388 -1.450
H -1.880 1.868 1.847
H -3.440 -2.382 -0.975
C -1.223 1.120 2.299
C 0.774 1.818 1.109
H -1.819 0.252 2.560
C -0.569 -0.043 0.346
N 4.173 -0.866 -0.549
N -1.808 -0.382 0.074
N -0.151 0.726 1.396
H -2.524 -2.455 -2.490
O 4.780 0.371 -0.954
C -1.680 -1.199 -1.020
N 0.285 -0.637 -0.553
S -3.928 -0.553 -2.462
C 2.828 -0.771 -0.498
H 4.585 -1.094 0.344
H -0.770 1.536 3.196
SMILES: CN(C)c1nc(CS)nn1C#CNO

32
C13H16N2Si
H -1.200 -2.444 -0.896
H -0.610 3.684 -2.751
H -2.364 -2.872 0.356
H -2.438 -1.415 3.024
H 0.691 2.982 -0.761
C 1.353 0.411 -0.092
H -2.200 0.469 -0.730
Si -1.066 -0.889 1.048
H 3.345 -1.005 2.823
H -0.997 -0.186 -4.055
C -0.393 2.637 -2.584
N -0.873 1.787 -3.496
H -1.942 1.414 0.736
C -1.410 -1.083 2.868
C 0.103 -0.001 -2.220
H -1.278 -0.136 3.393
H -0.660 -3.278 0.564
H 3.156 1.395 -0.721
H -0.733 -1.808 3.314
C -0.613 0.492 -3.304
C 0.587 0.890 -1.265
H 0.285 -1.062 -2.123
C -2.205 0.425 0.358
N 1.507 -0.889 1.918
C 0.768 -0.400 0.897
C 2.799 -0.574 1.993
C 3.438 0.261 1.086
C 2.698 0.759 0.026
H 4.485 0.500 1.202
C -1.345 -2.521 0.181
C 0.338 2.245 -1.470
H -3.226 0.210 0.681
SMILES: C[Si](C)(C)c1ncccc1-c1ccncc1

31
C12H17NO
C -0.523 -0.846 -2.121
H 1.564 3.863 3.265
H 0.929 0.881 -0.577
H 0.883 -1.190 -3.730
H -1.862 -2.360 -0.197
N 1.017 1.826 3.203
C -0.488 -0.754 -0.599
C -1.160 -1.484 1.616
C -1.228 -1.598 0.230
H -2.485 -1.777 -2.289
H -0.288 -0.464 3.282
C -1.007 0.490 -2.696
C 0.320 0.209 0.011
H 1.251 -2.092 -2.253
H -2.012 0.721 -2.340
C -1.457 -1.949 -2.610
H 2.835 2.716 3.674
C 1.773 2.921 3.773
O 2.199 1.879 1.283
H -1.730 -2.162 2.237
C 0.384 0.341 1.393
H -1.032 0.439 -3.785
H -1.447 -1.973 -3.700
C -0.359 -0.518 2.205
H 1.519 3.013 4.825
H 1.594 -0.365 -2.341
H -0.349 1.309 -2.410
C 1.280 1.410 1.937
C 0.889 -1.140 -2.640
H 0.132 1.586 3.608
H -1.142 -2.930 -2.252
SMILES: CNC(=O)c1cccc(C(C)(C)C)c1

25
C11H10N4
C -0.941 0.431 2.399
N -0.540 0.335 -1.467
N 0.357 -1.533 -2.643
N -0.710 -3.170 -0.805
C -0.119 -0.147 1.428
C -0.282 1.064 -2.534
H 0.783 3.283 3.019
C -0.471 -1.459 0.870
H -1.844 -0.084 2.699
H 2.288 2.252 1.342
H 0.532 1.078 -4.550
C -0.174 -0.956 -1.562
C -0.428 -1.860 -0.417
H -1.279 2.095 3.705
C 1.374 1.751 1.632
H 1.726 0.067 0.353
H -0.528 -3.857 -0.093
H -0.284 -3.410 -1.688
C 1.055 0.523 1.069
C -0.623 1.660 2.964
C 0.311 0.500 -3.665
H -0.562 2.109 -2.504
H -0.780 -2.208 1.593
C 0.533 2.329 2.577
N 0.609 -0.790 -3.718
SMILES: N/C(=C/c1ccccc1)c1nccnn1

25
C11H10N4
H -2.430 1.807 3.849
C -1.343 -0.469 1.828
C 1.692 1.667 -3.090
C 0.075 0.439 0.057
N -0.248 -1.970 0.295
H -0.953 -2.592 0.661
C 0.905 1.589 -1.951
N -1.969 -1.568 2.259
C 0.936 0.459 -1.122
H -0.039 -2.113 -0.679
H -0.218 1.395 0.466
C 2.611 -0.497 -2.595
C 1.817 -0.580 -1.457
H 3.161 0.675 -4.309
C -2.295 0.838 3.385
C -2.968 -0.293 3.858
N -2.800 -1.479 3.296
C 2.546 0.618 -3.422
N -1.471 0.761 2.363
H 1.643 2.545 -3.718
H -3.648 -0.251 4.695
H 1.916 -1.433 -0.802
H 0.245 2.408 -1.694
H 3.290 -1.305 -2.831
C -0.454 -0.650 0.662
SMILES: N/C(=C\c1ccccc1)c1nccnn1

28
C11H12FNO3
C 1.481 -0.456 -3.633
C -1.120 -2.041 3.102
H -1.518 1.206 -0.195
H -1.947 -1.584 3.647
H -0.709 1.635 -2.163
O -0.359 2.992 1.709
C -1.125 1.900 1.745
C 0.819 0.525 -1.130
H 0.298 2.831 1.008
O 0.615 -0.509 2.544
H -0.129 0.723 -4.393
C -0.473 -0.977 2.267
H -1.538 -2.824 2.471
H 2.442 -0.681 -0.414
H 1.127 0.638 0.850
H -1.048 -1.207 0.238
F 1.798 -0.932 -4.849
C -0.855 0.903 0.618
C 0.097 0.921 -2.257
C -1.244 -0.504 1.053
C 2.223 -0.857 -2.539
H 3.044 -1.545 -2.670
N 0.522 1.053 0.150
H -2.311 -0.546 1.267
O -1.986 1.734 2.566
C 0.420 0.424 -3.513
C 1.879 -0.368 -1.284
H -0.405 -2.456 3.805
SMILES: CC(=O)C[C@H](Nc1ccc(F)cc1)C(=O)O